## Conformers, computed (gas phase, atoms numbered as in the SMILES, hydrogens last, machine-learned potential, ±0.004 eV)

### CO[C@](C)(O)COC(F)(F)F

conformer,shape,energy above the lowest (eV)
1,C1-O2-C3-C4 59°; O2-C3-O5-H18 -65°; O2-C3-C6-O7 68°; C3-C6-O7-C8 177°; C6-O7-C8-F9 -179°,0.000
2,C1-O2-C3-C4 -174°; O2-C3-O5-H18 64°; O2-C3-C6-O7 -56°; C3-C6-O7-C8 176°; C6-O7-C8-F9 178°,0.015
3,C1-O2-C3-C4 54°; O2-C3-O5-H18 -59°; O2-C3-C6-O7 178°; C3-C6-O7-C8 178°; C6-O7-C8-F9 -61°,0.037
4,C1-O2-C3-C4 180°; O2-C3-O5-H18 72°; O2-C3-C6-O7 -169°; C3-C6-O7-C8 -177°; C6-O7-C8-F9 -60°,0.069

### CO[C@](C)(O)COc1ccccc1

conformer,shape,energy above the lowest (eV)
1,C1-O2-C3-C4 60°; O2-C3-O5-H20 -70°; O2-C3-C6-O7 70°; C3-C6-O7-C8 178°; C6-O7-C8-C9 -180°,0.000
2,C1-O2-C3-C4 -173°; O2-C3-O5-H20 65°; O2-C3-C6-O7 -54°; C3-C6-O7-C8 180°; C6-O7-C8-C9 -178°,0.020
3,C1-O2-C3-C4 -174°; O2-C3-O5-H20 64°; O2-C3-C6-O7 -55°; C3-C6-O7-C8 -179°; C6-O7-C8-C9 -2°,0.021
4,C1-O2-C3-C4 49°; O2-C3-O5-H20 -49°; O2-C3-C6-O7 -69°; C3-C6-O7-C8 -179°; C6-O7-C8-C9 -2°,0.059
5,C1-O2-C3-C4 60°; O2-C3-O5-H20 -155°; O2-C3-C6-O7 171°; C3-C6-O7-C8 -178°; C6-O7-C8-C9 -2°,0.061

### CO[C@](C)(O)CSC

conformer,shape,energy above the lowest (eV)
1,C1-O2-C3-C4 59°; O2-C3-O5-H15 -72°; O2-C3-C6-S7 71°; C3-C6-S7-C8 -83°,0.000
2,C1-O2-C3-C4 52°; O2-C3-O5-H15 -57°; O2-C3-C6-S7 -67°; C3-C6-S7-C8 82°,0.111
3,C1-O2-C3-C4 -180°; O2-C3-O5-H15 65°; O2-C3-C6-S7 -173°; C3-C6-S7-C8 -83°,0.137
4,C1-O2-C3-C4 -177°; O2-C3-O5-H15 64°; O2-C3-C6-S7 -52°; C3-C6-S7-C8 -174°,0.139
5,C1-O2-C3-C4 -51°; O2-C3-O5-H15 -69°; O2-C3-C6-S7 65°; C3-C6-S7-C8 -82°,0.156

### CO[C@](C)(O)Cc1ccc(C)cc1

conformer,shape,energy above the lowest (eV)
1,C1-O2-C3-C4 59°; O2-C3-O5-H20 -67°; O2-C3-C6-C7 68°; C3-C6-C7-C8 -81°,0.000
2,C1-O2-C3-C4 58°; O2-C3-O5-H20 -66°; O2-C3-C6-C7 66°; C3-C6-C7-C8 94°,0.001
3,C1-O2-C3-C4 -178°; O2-C3-O5-H20 67°; O2-C3-C6-C7 -167°; C3-C6-C7-C8 104°,0.061
4,C1-O2-C3-C4 176°; O2-C3-O5-H20 63°; O2-C3-C6-C7 -68°; C3-C6-C7-C8 -112°,0.079
5,C1-O2-C3-C4 54°; O2-C3-O5-H20 -56°; O2-C3-C6-C7 -177°; C3-C6-C7-C8 -79°,0.080

### CO[C@](C)(O)Cc1ccccc1

conformer,shape,energy above the lowest (eV)
1,C1-O2-C3-C4 58°; O2-C3-O5-H19 -66°; O2-C3-C6-C7 66°; C3-C6-C7-C8 94°,0.000
2,C1-O2-C3-C4 52°; O2-C3-O5-H19 -59°; O2-C3-C6-C7 -70°; C3-C6-C7-C8 -105°,0.046
3,C1-O2-C3-C4 -179°; O2-C3-O5-H19 65°; O2-C3-C6-C7 -167°; C3-C6-C7-C8 -75°,0.061
4,C1-O2-C3-C4 54°; O2-C3-O5-H19 -55°; O2-C3-C6-C7 -176°; C3-C6-C7-C8 -78°,0.079

### CO[C@](C)(O)Cl

conformer,shape,energy above the lowest (eV)
1,C1-O2-C3-C4 -54°; O2-C3-O5-H13 -45°,0.000
2,C1-O2-C3-C4 172°; O2-C3-O5-H13 -86°,0.004
3,C1-O2-C3-C4 179°; O2-C3-O5-H13 66°,0.081
4,C1-O2-C3-C4 57°; O2-C3-O5-H13 -56°,0.102
5,C1-O2-C3-C4 70°; O2-C3-O5-H13 -178°,0.230